## Torsional energies of O=c1cc(-c2cccs2)cc[nH]1, computed (isolated molecules, the rest relaxed at each angle, atoms numbered as in the SMILES, hydrogens last, ±0.4 kJ/mol)

C3-C4-C5-C6 angle (degrees)	relative energy (kJ/mol)
0	1.3
60	6.9
120	7.5
180	0.3
240	7.5
300	6.9